# Deprotonation enthalpies of NC(=O)C(O)Cl (calculated, isolated molecules, 298.15 K, from a machine-learned potential, ±1.8 kJ/mol)

| ion formed | atom | deprotonation enthalpy (kJ/mol) |
| --- | --- | --- |
| [NH-]C(=O)C(O)Cl | N | 1436.3 |
| NC(=O)[C-](O)Cl | C | 1548.4 |